**Bond dissociation enthalpy by substituent, calculated (gas phase, 298.15 K, from a machine-learned potential, ±2 kJ/mol)**

substituent: molecule | product | bond dissociation enthalpy (kJ/mol)
- methylthio: CSCNc1cccc(C(C)C)c1 | CSCNc1cc[c]c(C(C)C)c1 + [H] | 472
- ethynyl: C#CCNc1cccc(C(C)C)c1 | C#CCNc1cc[c]c(C(C)C)c1 + [H] | 473
- ethyl: CCCNc1cccc(C(C)C)c1 | CCCNc1cc[c]c(C(C)C)c1 + [H] | 473
- isopropyl: CC(C)CNc1cccc(C(C)C)c1 | CC(C)CNc1cc[c]c(C(C)C)c1 + [H] | 473
- cyclopropyl: CC(C)c1cccc(NCC2CC2)c1 | CC(C)c1[c]ccc(NCC2CC2)c1 + [H] | 473
- amino: CC(C)c1cccc(NCN)c1 | CC(C)c1[c]ccc(NCN)c1 + [H] | 473
- acetamido: CC(=O)NCNc1cccc(C(C)C)c1 | CC(=O)NCNc1cc[c]c(C(C)C)c1 + [H] | 473
- methoxycarbonyl: COC(=O)CNc1cccc(C(C)C)c1 | COC(=O)CNc1cc[c]c(C(C)C)c1 + [H] | 473
- methyl: CCNc1cccc(C(C)C)c1 | CCNc1cc[c]c(C(C)C)c1 + [H] | 473
- mercapto: CC(C)c1cccc(NCS)c1 | CC(C)c1[c]ccc(NCS)c1 + [H] | 473
- acetyl: CC(=O)CNc1cccc(C(C)C)c1 | CC(=O)CNc1cc[c]c(C(C)C)c1 + [H] | 473
- H: CNc1cccc(C(C)C)c1 | CNc1cc[c]c(C(C)C)c1 + [H] | 473
- carboxy: CC(C)c1cccc(NCC(=O)O)c1 | CC(C)c1[c]ccc(NCC(=O)O)c1 + [H] | 473
- tert-butyl: CC(C)c1cccc(NCC(C)(C)C)c1 | CC(C)c1[c]ccc(NCC(C)(C)C)c1 + [H] | 473
- formyl: CC(C)c1cccc(NCC=O)c1 | CC(C)c1[c]ccc(NCC=O)c1 + [H] | 473
- fluoro: CC(C)c1cccc(NCF)c1 | CC(C)c1[c]ccc(NCF)c1 + [H] | 473
- aminomethyl: CC(C)c1cccc(NCCN)c1 | CC(C)c1[c]ccc(NCCN)c1 + [H] | 473
- trifluoromethyl: CC(C)c1cccc(NCC(F)(F)F)c1 | CC(C)c1[c]ccc(NCC(F)(F)F)c1 + [H] | 473
- acetoxy: CC(=O)OCNc1cccc(C(C)C)c1 | CC(=O)OCNc1cc[c]c(C(C)C)c1 + [H] | 473
- benzyl: CC(C)c1cccc(NCCc2ccccc2)c1 | CC(C)c1[c]ccc(NCCc2ccccc2)c1 + [H] | 473
- hydroxy: CC(C)c1cccc(NCO)c1 | CC(C)c1[c]ccc(NCO)c1 + [H] | 473
- methylsulfonyl: CC(C)c1cccc(NCS(C)(=O)=O)c1 | CC(C)c1[c]ccc(NCS(C)(=O)=O)c1 + [H] | 473
- methoxy: COCNc1cccc(C(C)C)c1 | COCNc1cc[c]c(C(C)C)c1 + [H] | 473
- hydroxymethyl: CC(C)c1cccc(NCCO)c1 | CC(C)c1[c]ccc(NCCO)c1 + [H] | 474
- chloro: CC(C)c1cccc(NCCl)c1 | CC(C)c1[c]ccc(NCCl)c1 + [H] | 474
- dimethylamino: CC(C)c1cccc(NCN(C)C)c1 | CC(C)c1[c]ccc(NCN(C)C)c1 + [H] | 474
- bromo: CC(C)c1cccc(NCBr)c1 | CC(C)c1[c]ccc(NCBr)c1 + [H] | 474
- vinyl: C=CCNc1cccc(C(C)C)c1 | C=CCNc1cc[c]c(C(C)C)c1 + [H] | 474
- cyano: CC(C)c1cccc(NCC#N)c1 | CC(C)c1[c]ccc(NCC#N)c1 + [H] | 474
- nitro: CC(C)c1cccc(NC[N+](=O)[O-])c1 | CC(C)c1[c]ccc(NC[N+](=O)[O-])c1 + [H] | 474
- carbamoyl: CC(C)c1cccc(NCC(N)=O)c1 | CC(C)c1[c]ccc(NCC(N)=O)c1 + [H] | 475
- phenyl: CC(C)c1cccc(NCc2ccccc2)c1 | CC(C)c1[c]ccc(NCc2ccccc2)c1 + [H] | 475

- tert-butyl: COCC(O)CC(C)(C)C | COCC([O])CC(C)(C)C + [H] | 444
- phenyl: COCC(O)Cc1ccccc1 | COCC([O])Cc1ccccc1 + [H] | 445
- methoxy: COCC(O)COC | COCC([O])COC + [H] | 446
- methylthio: COCC(O)CSC | COCC([O])CSC + [H] | 447
- ethynyl: C#CCC(O)COC | C#CCC([O])COC + [H] | 447
- dimethylamino: COCC(O)CN(C)C | COCC([O])CN(C)C + [H] | 448
- chloro: COCC(O)CCl | COCC([O])CCl + [H] | 448
- aminomethyl: COCC(O)CCN | COCC([O])CCN + [H] | 448
- cyclopropyl: COCC(O)CC1CC1 | COCC([O])CC1CC1 + [H] | 448
- formyl: COCC(O)CC=O | COCC([O])CC=O + [H] | 448
- acetyl: COCC(O)CC(C)=O | COCC([O])CC(C)=O + [H] | 449
- fluoro: COCC(O)CF | COCC([O])CF + [H] | 449
- amino: COCC(O)CN | COCC([O])CN + [H] | 449
- trifluoromethyl: COCC(O)CC(F)(F)F | COCC([O])CC(F)(F)F + [H] | 449
- H: COCC(C)O | COCC(C)[O] + [H] | 450
- acetoxy: COCC(O)COC(C)=O | COCC([O])COC(C)=O + [H] | 450
- carboxy: COCC(O)CC(=O)O | COCC([O])CC(=O)O + [H] | 450
- ethyl: CCCC(O)COC | CCCC([O])COC + [H] | 450
- hydroxymethyl: COCC(O)CCO | COCC([O])CCO + [H] | 450
- vinyl: C=CCC(O)COC | C=CCC([O])COC + [H] | 450
- hydroxy: COCC(O)CO | COCC([O])CO + [H] | 451
- isopropyl: COCC(O)CC(C)C | COCC([O])CC(C)C + [H] | 451
- benzyl: COCC(O)CCc1ccccc1 | COCC([O])CCc1ccccc1 + [H] | 451
- nitro: COCC(O)C[N+](=O)[O-] | COCC([O])C[N+](=O)[O-] + [H] | 452
- methyl: CCC(O)COC | CCC([O])COC + [H] | 452
- acetamido: COCC(O)CNC(C)=O | COCC([O])CNC(C)=O + [H] | 453
- mercapto: COCC(O)CS | COCC([O])CS + [H] | 453
- cyano: COCC(O)CC#N | COCC([O])CC#N + [H] | 454
- bromo: COCC(O)CBr | COCC([O])CBr + [H] | 454
- methylsulfonyl: COCC(O)CS(C)(=O)=O | COCC([O])CS(C)(=O)=O + [H] | 455
- methoxycarbonyl: COCC(O)CC(=O)OC | COCC([O])CC(=O)OC + [H] | 457
- carbamoyl: COCC(O)CC(N)=O | COCC([O])CC(N)=O + [H] | 457

- tert-butyl: C=Cc1ccc2cccc(C(C)(C)C)c2c1 | C=Cc1c[c]c2cccc(C(C)(C)C)c2c1 + [H] | 472
- isopropyl: C=Cc1ccc2cccc(C(C)C)c2c1 | C=Cc1c[c]c2cccc(C(C)C)c2c1 + [H] | 472
- ethyl: C=Cc1ccc2cccc(CC)c2c1 | C=Cc1c[c]c2cccc(CC)c2c1 + [H] | 472
- cyclopropyl: C=Cc1ccc2cccc(C3CC3)c2c1 | C=Cc1c[c]c2cccc(C3CC3)c2c1 + [H] | 472
- aminomethyl: C=Cc1ccc2cccc(CN)c2c1 | C=Cc1c[c]c2cccc(CN)c2c1 + [H] | 472
- methyl: C=Cc1ccc2cccc(C)c2c1 | C=Cc1c[c]c2cccc(C)c2c1 + [H] | 472
- dimethylamino: C=Cc1ccc2cccc(N(C)C)c2c1 | C=Cc1c[c]c2cccc(N(C)C)c2c1 + [H] | 472
- phenyl: C=Cc1ccc2cccc(-c3ccccc3)c2c1 | C=Cc1c[c]c2cccc(-c3ccccc3)c2c1 + [H] | 472
- amino: C=Cc1ccc2cccc(N)c2c1 | C=Cc1c[c]c2cccc(N)c2c1 + [H] | 472
- vinyl: C=Cc1ccc2cccc(C=C)c2c1 | C=Cc1c[c]c2cccc(C=C)c2c1 + [H] | 472
- hydroxymethyl: C=Cc1ccc2cccc(CO)c2c1 | C=Cc1c[c]c2cccc(CO)c2c1 + [H] | 472
- acetyl: C=Cc1ccc2cccc(C(C)=O)c2c1 | C=Cc1c[c]c2cccc(C(C)=O)c2c1 + [H] | 472
- methylthio: C=Cc1ccc2cccc(SC)c2c1 | C=Cc1c[c]c2cccc(SC)c2c1 + [H] | 472
- H: C=Cc1ccc2ccccc2c1 | C=Cc1c[c]c2ccccc2c1 + [H] | 473
- formyl: C=Cc1ccc2cccc(C=O)c2c1 | C=Cc1c[c]c2cccc(C=O)c2c1 + [H] | 473
- carbamoyl: C=Cc1ccc2cccc(C(N)=O)c2c1 | C=Cc1c[c]c2cccc(C(N)=O)c2c1 + [H] | 473
- mercapto: C=Cc1ccc2cccc(S)c2c1 | C=Cc1c[c]c2cccc(S)c2c1 + [H] | 473
- methoxycarbonyl: C=Cc1ccc2cccc(C(=O)OC)c2c1 | C=Cc1c[c]c2cccc(C(=O)OC)c2c1 + [H] | 473
- carboxy: C=Cc1ccc2cccc(C(=O)O)c2c1 | C=Cc1c[c]c2cccc(C(=O)O)c2c1 + [H] | 473
- methoxy: C=Cc1ccc2cccc(OC)c2c1 | C=Cc1c[c]c2cccc(OC)c2c1 + [H] | 473
- acetamido: C=Cc1ccc2cccc(NC(C)=O)c2c1 | C=Cc1c[c]c2cccc(NC(C)=O)c2c1 + [H] | 473
- hydroxy: C=Cc1ccc2cccc(O)c2c1 | C=Cc1c[c]c2cccc(O)c2c1 + [H] | 473
- bromo: C=Cc1ccc2cccc(Br)c2c1 | C=Cc1c[c]c2cccc(Br)c2c1 + [H] | 473
- ethynyl: C#Cc1cccc2ccc(C=C)cc12 | C#Cc1cccc2[c]cc(C=C)cc12 + [H] | 473
- methylsulfonyl: C=Cc1ccc2cccc(S(C)(=O)=O)c2c1 | C=Cc1c[c]c2cccc(S(C)(=O)=O)c2c1 + [H] | 473
- chloro: C=Cc1ccc2cccc(Cl)c2c1 | C=Cc1c[c]c2cccc(Cl)c2c1 + [H] | 473
- acetoxy: C=Cc1ccc2cccc(OC(C)=O)c2c1 | C=Cc1c[c]c2cccc(OC(C)=O)c2c1 + [H] | 473
- trifluoromethyl: C=Cc1ccc2cccc(C(F)(F)F)c2c1 | C=Cc1c[c]c2cccc(C(F)(F)F)c2c1 + [H] | 474
- fluoro: C=Cc1ccc2cccc(F)c2c1 | C=Cc1c[c]c2cccc(F)c2c1 + [H] | 474
- nitro: C=Cc1ccc2cccc([N+](=O)[O-])c2c1 | C=Cc1c[c]c2cccc([N+](=O)[O-])c2c1 + [H] | 474
- cyano: C=Cc1ccc2cccc(C#N)c2c1 | C=Cc1c[c]c2cccc(C#N)c2c1 + [H] | 474